Calculated positions (Å), relaxed molecules. Atoms in the order of the SMILES, hydrogens last

| atom | x (Å) | y (Å) | z (Å) |
| --- | --- | --- | --- |
| C1 | -1.65 | -1.93 | -1.69 |
| C2 | -0.44 | -1.49 | -1.35 |
| C3 | -0.09 | -0.99 | 0.02 |
| O4 | -1.21 | -1.06 | 0.86 |
| N5 | 0.41 | 0.37 | -0.09 |
| C6 | 0.84 | 1.00 | 1.03 |
| C7 | 1.22 | 2.45 | 0.89 |
| O8 | 0.91 | 0.41 | 2.10 |
| H9 | -1.84 | -2.28 | -2.69 |
| H10 | -2.45 | -1.94 | -0.97 |
| H11 | 0.38 | -1.48 | -2.06 |
| H12 | 0.72 | -1.58 | 0.44 |
| H13 | -0.89 | -0.82 | 1.73 |
| H14 | 0.13 | 0.92 | -0.88 |
| H15 | 1.13 | 2.81 | -0.13 |
| H16 | 0.58 | 3.04 | 1.54 |
| H17 | 2.24 | 2.57 | 1.23 |

Bonds of each atom but hydrogen, with their lengths:
C1: C2 1.33, H9 1.08, H10 1.08
C2: C1 1.33, C3 1.50, H11 1.08
C3: C2 1.50, O4 1.40, N5 1.45, H12 1.09
O4: C3 1.40, H13 0.96
N5: C3 1.45, C6 1.36, H14 1.00
C6: N5 1.36, C7 1.51, O8 1.22
C7: C6 1.51, H15 1.09, H16 1.09, H17 1.08
O8: C6 1.22

Double bonds: C1=C2, C6=O8

C3 [C@H]: H12, O4, N5 anticlockwise seen from C2

SMILES: C=C[C@H](O)NC(C)=O

---

| atom | x (Å) | y (Å) | z (Å) |
| --- | --- | --- | --- |
| C1 | 0.16 | 2.58 | -1.12 |
| C2 | -0.53 | 1.68 | -0.09 |
| C3 | -1.85 | 1.15 | -0.67 |
| C4 | -0.81 | 2.48 | 1.19 |
| C5 | 0.34 | 0.54 | 0.23 |
| C6 | 1.06 | -0.40 | 0.47 |
| C7 | 1.89 | -1.55 | 0.75 |
| S8 | 1.44 | -2.98 | -0.24 |
| C9 | -0.27 | -3.21 | 0.11 |
| O10 | 2.17 | -4.09 | 0.30 |
| O11 | 1.58 | -2.63 | -1.62 |
| H12 | 1.11 | 2.96 | -0.73 |
| H13 | -0.48 | 3.42 | -1.37 |
| H14 | 0.38 | 2.02 | -2.03 |
| H15 | -1.67 | 0.58 | -1.58 |
| H16 | -2.50 | 1.99 | -0.92 |
| H17 | -2.36 | 0.52 | 0.05 |
| H18 | 0.12 | 2.85 | 1.62 |
| H19 | -1.46 | 3.32 | 0.96 |
| H20 | -1.30 | 1.85 | 1.93 |
| H21 | 2.93 | -1.39 | 0.50 |
| H22 | 1.83 | -1.87 | 1.79 |
| H23 | -0.57 | -4.08 | -0.47 |
| H24 | -0.82 | -2.33 | -0.21 |
| H25 | -0.40 | -3.41 | 1.17 |

Bonds of each atom but hydrogen, with their lengths:
C1: C2 1.53, H12 1.09, H13 1.09, H14 1.09
C2: C1 1.53, C3 1.54, C4 1.54, C5 1.47
C3: C2 1.54, H15 1.09, H16 1.09, H17 1.08
C4: C2 1.54, H18 1.09, H19 1.09, H20 1.09
C5: C2 1.47, C6 1.21
C6: C5 1.21, C7 1.45
C7: C6 1.45, S8 1.80, H21 1.08, H22 1.09
S8: C7 1.80, C9 1.76, O10 1.43, O11 1.43
C9: S8 1.76, H23 1.09, H24 1.09, H25 1.09
O10: S8 1.43
O11: S8 1.43

Double bonds: S8=O10, S8=O11
Triple bond: C5#C6

SMILES: CC(C)(C)C#CCS(C)(=O)=O

---

| atom | x (Å) | y (Å) | z (Å) |
| --- | --- | --- | --- |
| C1 | 2.03 | -1.41 | -3.16 |
| C2 | 1.57 | -1.79 | -1.97 |
| C3 | 0.13 | -1.74 | -1.57 |
| C4 | -0.13 | -0.82 | -0.39 |
| C5 | 0.54 | -1.30 | 0.86 |
| C6 | 1.53 | -0.65 | 1.48 |
| O7 | -1.54 | -0.80 | -0.22 |
| C8 | -1.99 | 0.18 | 0.70 |
| C9 | -1.83 | 1.57 | 0.16 |
| C10 | -1.16 | 2.58 | 0.73 |
| C11 | -0.42 | 2.52 | 2.01 |
| Cl12 | -1.29 | 3.43 | 3.30 |
| H13 | 1.36 | -1.05 | -3.93 |
| H14 | 3.08 | -1.46 | -3.41 |
| H15 | 2.28 | -2.14 | -1.22 |
| H16 | -0.48 | -1.40 | -2.41 |
| H17 | -0.22 | -2.74 | -1.30 |
| H18 | 0.24 | 0.19 | -0.63 |
| H19 | 0.19 | -2.25 | 1.25 |
| H20 | 2.00 | -1.04 | 2.37 |
| H21 | 1.89 | 0.30 | 1.10 |
| H22 | -3.05 | -0.03 | 0.84 |
| H23 | -1.50 | 0.06 | 1.67 |
| H24 | -2.32 | 1.75 | -0.79 |
| H25 | -1.16 | 3.55 | 0.23 |
| H26 | 0.56 | 3.00 | 1.93 |
| H27 | -0.29 | 1.51 | 2.38 |

Bonds of each atom but hydrogen, with their lengths:
C1: C2 1.33, H13 1.08, H14 1.08
C2: C1 1.33, C3 1.50, H15 1.09
C3: C2 1.50, C4 1.52, H16 1.09, H17 1.09
C4: C3 1.52, C5 1.50, O7 1.42, H18 1.10
C5: C4 1.50, C6 1.34, H19 1.08
C6: C5 1.34, H20 1.08, H21 1.08
O7: C4 1.42, C8 1.42
C8: O7 1.42, C9 1.50, H22 1.09, H23 1.09
C9: C8 1.50, C10 1.34, H24 1.08
C10: C9 1.34, C11 1.48, H25 1.09
C11: C10 1.48, Cl12 1.80, H26 1.09, H27 1.08
Cl12: C11 1.80

Double bonds: C1=C2, C5=C6, C9=C10

C4 [C@H]: H18, C5, O7 anticlockwise seen from C3
C9=C10 Z: C8 and C11 on the same side

SMILES: C=CC[C@H](C=C)OC/C=C\CCl

---

| atom | x (Å) | y (Å) | z (Å) |
| --- | --- | --- | --- |
| N1 | 1.45 | -1.59 | -2.11 |
| C2 | 0.79 | -0.86 | -1.13 |
| C3 | -0.04 | -1.50 | -0.21 |
| C4 | -0.74 | -0.76 | 0.74 |
| C5 | -0.62 | 0.63 | 0.78 |
| C6 | -1.42 | 1.43 | 1.76 |
| F7 | -0.74 | 2.55 | 2.13 |
| F8 | -1.65 | 0.71 | 2.90 |
| C9 | 0.21 | 1.27 | -0.13 |
| C10 | 0.91 | 0.53 | -1.08 |
| H11 | 1.62 | -2.55 | -1.88 |
| H12 | 2.27 | -1.15 | -2.49 |
| H13 | -0.15 | -2.57 | -0.24 |
| H14 | -1.38 | -1.26 | 1.45 |
| H15 | -2.39 | 1.75 | 1.38 |
| H16 | 0.32 | 2.34 | -0.10 |
| H17 | 1.56 | 1.04 | -1.78 |

Bonds of each atom but hydrogen, with their lengths:
N1: C2 1.39, H11 1.00, H12 1.01
C2: N1 1.39, C3 1.39, C10 1.40
C3: C2 1.39, C4 1.39, H13 1.08
C4: C3 1.39, C5 1.40, H14 1.08
C5: C4 1.40, C6 1.50, C9 1.39
C6: C5 1.50, F7 1.36, F8 1.37, H15 1.09
F7: C6 1.36
F8: C6 1.37
C9: C5 1.39, C10 1.39, H16 1.08
C10: C2 1.40, C9 1.39, H17 1.08

Aromatic bonds: C2:C3, C2:C10, C3:C4, C4:C5, C5:C9, C9:C10

SMILES: Nc1ccc(C(F)F)cc1

---

| atom | x (Å) | y (Å) | z (Å) |
| --- | --- | --- | --- |
| C1 | -0.93 | 0.26 | 0.99 |
| C2 | 0.19 | -0.46 | 0.31 |
| S3 | 0.89 | -1.85 | 1.14 |
| C4 | 0.76 | -0.08 | -0.85 |
| N5 | 0.39 | 1.01 | -1.62 |
| H6 | -1.32 | 1.08 | 0.39 |
| H7 | -0.61 | 0.66 | 1.95 |
| H8 | -1.76 | -0.42 | 1.19 |
| H9 | -0.19 | -2.65 | 1.11 |
| H10 | 1.54 | -0.69 | -1.27 |
| H11 | 1.12 | 1.37 | -2.20 |
| H12 | -0.09 | 1.75 | -1.13 |

Bonds of each atom but hydrogen, with their lengths:
C1: C2 1.50, H6 1.09, H7 1.09, H8 1.09
C2: C1 1.50, S3 1.76, C4 1.35
S3: C2 1.76, H9 1.34
C4: C2 1.35, N5 1.38, H10 1.08
N5: C4 1.38, H11 1.00, H12 1.01

Double bond: C2=C4

C2=C4 E: S3 and N5 on opposite sides

SMILES: C/C(S)=C\N

---

| atom | x (Å) | y (Å) | z (Å) |
| --- | --- | --- | --- |
| N1 | 0.40 | -1.81 | -1.11 |
| C2 | -0.11 | -1.46 | 0.22 |
| C3 | -0.95 | -0.20 | 0.13 |
| N4 | -1.36 | 0.33 | 1.43 |
| C5 | -0.79 | 1.57 | 1.25 |
| O6 | -0.77 | 2.56 | 1.93 |
| C7 | -0.24 | 1.17 | -0.13 |
| C8 | 1.27 | 1.21 | -0.28 |
| O9 | 1.69 | 0.74 | -1.54 |
| H10 | -0.37 | -2.07 | -1.72 |
| H11 | 1.00 | -2.62 | -1.05 |
| H12 | 0.74 | -1.27 | 0.87 |
| H13 | -0.71 | -2.25 | 0.68 |
| H14 | -1.79 | -0.36 | -0.56 |
| H15 | -2.03 | 0.01 | 2.10 |
| H16 | -0.70 | 1.73 | -0.93 |
| H17 | 1.75 | 0.66 | 0.53 |
| H18 | 1.59 | 2.25 | -0.20 |
| H19 | 1.37 | -0.17 | -1.62 |

Bonds of each atom but hydrogen, with their lengths:
N1: C2 1.47, H10 1.02, H11 1.01
C2: N1 1.47, C3 1.52, H12 1.09, H13 1.09
C3: C2 1.52, N4 1.46, C7 1.56, H14 1.10
N4: C3 1.46, C5 1.38, H15 1.00
C5: N4 1.38, O6 1.20, C7 1.54
O6: C5 1.20
C7: C3 1.56, C5 1.54, C8 1.52, H16 1.08
C8: C7 1.52, O9 1.41, H17 1.09, H18 1.09
O9: C8 1.41, H19 0.97

Double bond: C5=O6

SMILES: NC[C@H]1NC(=O)[C@H]1CO